Calculated conformers (isolated molecules, atoms numbered as in the SMILES, hydrogens last, machine-learned potential, ±0.4 kJ/mol)

CN(C)C/C=C\CC(F)(F)F:

conformer	shape	energy above the lowest (kJ/mol)
1	C1-N2-C4-C5 -69°; N2-C4-C5-C6 125°; C5-C6-C7-C8 -116°; C6-C7-C8-F9 -57°	0.0
2	C1-N2-C4-C5 69°; N2-C4-C5-C6 -127°; C5-C6-C7-C8 -97°; C6-C7-C8-F9 64°	0.4
3	C1-N2-C4-C5 -175°; N2-C4-C5-C6 65°; C5-C6-C7-C8 111°; C6-C7-C8-F9 178°	1.8
4	C1-N2-C4-C5 -64°; N2-C4-C5-C6 -54°; C5-C6-C7-C8 123°; C6-C7-C8-F9 59°	2.0
5	C1-N2-C4-C5 -64°; N2-C4-C5-C6 -62°; C5-C6-C7-C8 -126°; C6-C7-C8-F9 -178°	2.3

C[C@H]1N[C@@H]1C#N:

conformer	shape	energy above the lowest (kJ/mol)
1	differs in other angles	0.0
2	differs in other angles	5.5

COC=C=CCP(C)C:

conformer	shape	energy above the lowest (kJ/mol)
1	C1-O2-C3-C4 -1°; C4-C5-C6-P7 -120°; C5-C6-P7-C8 74°	0.0
2	C1-O2-C3-C4 0°; C4-C5-C6-P7 112°; C5-C6-P7-C8 -175°	0.3
3	C1-O2-C3-C4 0°; C4-C5-C6-P7 -107°; C5-C6-P7-C8 -168°	4.7

CCN1CCN(C2CC2)CC1:

conformer	shape	energy above the lowest (kJ/mol)
1	C1-C2-N3-C4 170°; C5-N6-C7-C8 84°; C2 on N3 equatorial; C7 on N6 equatorial	0.0
2	C1-C2-N3-C4 -64°; C5-N6-C7-C8 84°; C2 on N3 equatorial; C7 on N6 equatorial	5.2
3	C1-C2-N3-C4 68°; C5-N6-C7-C8 -153°; C2 on N3 axial; C7 on N6 equatorial	14.4
4	C1-C2-N3-C4 171°; C5-N6-C7-C8 -54°; C2 on N3 equatorial; C7 on N6 equatorial	17.8
5	C1-C2-N3-C4 -63°; C5-N6-C7-C8 -55°; C2 on N3 equatorial; C7 on N6 equatorial	23.2